**Isomers (computed, isolated molecules, 298.15 K)**

**C7H8N2 (±0.018 eV)**

isomer: enthalpy above the lowest of these (eV)
C=Cc1ncccc1N: 0.000
C#Cc1ccc(CN)[nH]1: 1.326
C#CCc1ccc(N)[nH]1: 1.422
C#C[C@H]1CCN(C#N)C1: 1.978
C#CN1CC[C@H](C#N)C1: 2.030

**C12H18 (±0.01 eV)**

C=C(C)[C@H]1CCC=C[C@@H]1C1CC1: 0.000
C=C(C)[C@H]1CCC=C[C@H]1C1CC1: 0.057

**C6H5ClO2S (±0.02 eV)**

O=C(O)c1ccc(CCl)s1: 0.000
COC(=O)c1cscc1Cl: 0.593

**C21H30S (±0.014 eV)**

c1ccc(CC[C@]23CCCS[C@H]2CC[C@@H]2CCCC[C@H]23)cc1: 0.000
c1ccc(CC[C@]23CCCS[C@H]2CC[C@@H]2CCCC[C@@H]23)cc1: 0.094
c1ccc(CC[C@]23CCCS[C@H]2CC[C@H]2CCCC[C@@H]23)cc1: 0.180
c1ccc(CC[C@]23CCCS[C@@H]2CC[C@H]2CCCC[C@H]23)cc1: 0.374

**C15H15NO2 (±0.03 eV)**

O=C(N[C@H](O)Cc1ccccc1)c1ccccc1: 0.000
CC(=O)O[C@H](c1ccccc1)c1ccc(N)cc1: 0.158
COC(=O)[C@H](c1ccccc1)c1ccc(N)cc1: 0.397
CO[C@H](NC(=O)c1ccccc1)c1ccccc1: 0.608

**C14H19NO (±0.03 eV)**

CC(=O)N[C@H]1CCC[C@@H](c2ccccc2)C1: 0.000
CC(C)(C)[C@H]1CC(=O)N(c2ccccc2)C1: 0.204
CC[C@H]1CCN(Cc2ccccc2)C(=O)C1: 0.323
CC(C)[C@H]1CCN(c2ccccc2)C(=O)C1: 0.417
CC(=O)Nc1cccc(/C=C/C(C)(C)C)c1: 0.565
CN(C)c1cc2ccc(C(C)(C)C)cc2o1: 1.227
CC(=O)C/C=C/N(C)Cc1ccc(C)cc1: 1.682
CN(C)CC(=O)/C=C/CCc1ccccc1: 1.954
C=C[C@H](CC)N/C=C\c1ccc(OC)cc1: 2.472
C=C(CO/C=C\Cc1ccccc1)N(C)C: 2.871
COc1ccc([C@H]2C[C@H]2/C=C/N(C)C)cc1: 3.096
COc1ccc(CN(C)/C=C/C2CC2)cc1: 3.142

**C5H7F3O2S (±0.02 eV)**

CSCOC(=O)CC(F)(F)F: 0.000
CSCC(=O)OCC(F)(F)F: 0.030
C[C@]1(OC(F)(F)F)OCCS1: 0.302
CCC(=S)OCOC(F)(F)F: 0.560
CS[C@H](C=O)COC(F)(F)F: 0.570
OCCC(=S)COC(F)(F)F: 0.963
C[S@](=O)[C@@H]1C[C@H]1OC(F)(F)F: 1.805
C[S@](=O)CO/C=C/C(F)(F)F: 1.957

**C7H9FO2S (±0.02 eV)**

C=C[C@H](F)S/C=C\CC(=O)O: 0.000
C=C[C@H](S/C=C/F)C(=O)OC: 0.605
C[S@](=O)C[C@H](F)c1ccco1: 0.695
C=C/C=C(\C(=O)CF)[S@](C)=O: 1.440